**Calculated conformers (gas phase, atoms numbered as in the SMILES, hydrogens last, ±0.004 eV)**

**C=CC/C=C\O[C@H](C=C)c1ccc(C)cc1**

conformer	shape	energy above the lowest (eV)
1	C1-C2-C3-C4 120°; C2-C3-C4-C5 117°; C4-C5-O6-C7 -147°; C5-O6-C7-C8 -167°; O6-C7-C8-C9 -133°	0.000
2	C1-C2-C3-C4 -118°; C2-C3-C4-C5 -110°; C4-C5-O6-C7 -177°; C5-O6-C7-C8 -169°; O6-C7-C8-C9 -133°	0.010
3	C1-C2-C3-C4 8°; C2-C3-C4-C5 -113°; C4-C5-O6-C7 -170°; C5-O6-C7-C8 -168°; O6-C7-C8-C9 -131°	0.015
4	C1-C2-C3-C4 7°; C2-C3-C4-C5 -105°; C4-C5-O6-C7 -158°; C5-O6-C7-C8 -170°; O6-C7-C8-C9 0°	0.017
5	C1-C2-C3-C4 6°; C2-C3-C4-C5 -107°; C4-C5-O6-C7 167°; C5-O6-C7-C8 -76°; O6-C7-C8-C9 -8°	0.018

**N#Cn1nc(CN)c(O)c1C#COC[N+](=O)[O-]**

conformer	shape	energy above the lowest (eV)
1	N4-C5-C6-N7 148°; C5-C6-N7-H20 166°; C5-C8-O9-H22 13°; C12-O13-C14-N15 -78°; O13-C14-N15-O16 -177°; hydrogen bond O9-H···N7 1.96 Å	0.000
2	N4-C5-C6-N7 -146°; C5-C6-N7-H20 75°; C5-C8-O9-H22 -14°; C12-O13-C14-N15 78°; O13-C14-N15-O16 176°; hydrogen bond O9-H···N7 1.97 Å	0.003
3	N4-C5-C6-N7 147°; C5-C6-N7-H20 167°; C5-C8-O9-H22 14°; C12-O13-C14-N15 78°; O13-C14-N15-O16 177°; hydrogen bond O9-H···N7 1.97 Å	0.004
4	N4-C5-C6-N7 -147°; C5-C6-N7-H20 75°; C5-C8-O9-H22 -14°; C12-O13-C14-N15 76°; O13-C14-N15-O16 -1°; hydrogen bond O9-H···N7 1.97 Å	0.027
5	N4-C5-C6-N7 147°; C5-C6-N7-H20 -76°; C5-C8-O9-H22 14°; C12-O13-C14-N15 -77°; O13-C14-N15-O16 -178°; hydrogen bond O9-H···N7 1.96 Å	0.029